# Calculated effects of one substituent (isolated molecules, 298.15 K, ±0.02 eV)

## Addition of water to the C≡N bond with O

substituent	molecule	product	reaction enthalpy (eV)
isopropenyl	C=C(C)CC(N)(C#N)OC	C=C(C)CC(N)(OC)C(N)=O	-0.953
carboxy	COC(N)(C#N)CC(=O)O	COC(N)(CC(=O)O)C(N)=O	-0.937
isopropyl	COC(N)(C#N)CC(C)C	COC(N)(CC(C)C)C(N)=O	-0.935
ethyl	CCCC(N)(C#N)OC	CCCC(N)(OC)C(N)=O	-0.923
fluoromethyl	COC(N)(C#N)CCF	COC(N)(CCF)C(N)=O	-1.002
H	COC(C)(N)C#N	COC(C)(N)C(N)=O	-0.967
amino	COC(N)(C#N)CN	COC(N)(CN)C(N)=O	-0.990

## Bond dissociation enthalpy

substituent	molecule	product	bond dissociation enthalpy (eV)
acetyl	COc1nccc(C(C)=O)n1	COc1n[c]cc(C(C)=O)n1 + [H]	4.656
hydroxymethyl	COc1nccc(CO)n1	COc1n[c]cc(CO)n1 + [H]	4.670
ethynyl	C#Cc1ccnc(OC)n1	C#Cc1c[c]nc(OC)n1 + [H]	4.635
mercapto	COc1nccc(S)n1	COc1n[c]cc(S)n1 + [H]	4.661
methylsulfonyl	COc1nccc(S(C)(=O)=O)n1	COc1n[c]cc(S(C)(=O)=O)n1 + [H]	4.653
dimethylamino	COc1nccc(N(C)C)n1	COc1n[c]cc(N(C)C)n1 + [H]	4.654
bromo	COc1nccc(Br)n1	COc1n[c]cc(Br)n1 + [H]	4.641
phenyl	COc1nccc(-c2ccccc2)n1	COc1n[c]cc(-c2ccccc2)n1 + [H]	4.636
trifluoromethyl	COc1nccc(C(F)(F)F)n1	COc1n[c]cc(C(F)(F)F)n1 + [H]	4.646
chloro	COc1nccc(Cl)n1	COc1n[c]cc(Cl)n1 + [H]	4.652
ethyl	CCc1ccnc(OC)n1	CCc1c[c]nc(OC)n1 + [H]	4.620
vinyl	C=Cc1ccnc(OC)n1	C=Cc1c[c]nc(OC)n1 + [H]	4.624
cyano	COc1nccc(C#N)n1	COc1n[c]cc(C#N)n1 + [H]	4.652
hydroxy	COc1nccc(O)n1	COc1n[c]cc(O)n1 + [H]	4.691
nitro	COc1nccc([N+](=O)[O-])n1	COc1n[c]cc([N+](=O)[O-])n1 + [H]	4.678
formyl	COc1nccc(C=O)n1	COc1n[c]cc(C=O)n1 + [H]	4.653
methoxycarbonyl	COC(=O)c1ccnc(OC)n1	COC(=O)c1c[c]nc(OC)n1 + [H]	4.641
cyclopropyl	COc1nccc(C2CC2)n1	COc1n[c]cc(C2CC2)n1 + [H]	4.639
tert-butyl	COc1nccc(C(C)(C)C)n1	COc1n[c]cc(C(C)(C)C)n1 + [H]	4.617
isopropyl	COc1nccc(C(C)C)n1	COc1n[c]cc(C(C)C)n1 + [H]	4.619
H	COc1ncccn1	COc1n[c]ccn1 + [H]	4.614
aminomethyl	COc1nccc(CN)n1	COc1n[c]cc(CN)n1 + [H]	4.643
amino	COc1nccc(N)n1	COc1n[c]cc(N)n1 + [H]	4.664
methylthio	COc1nccc(SC)n1	COc1n[c]cc(SC)n1 + [H]	4.663
carbamoyl	COc1nccc(C(N)=O)n1	COc1n[c]cc(C(N)=O)n1 + [H]	4.669
carboxy	COc1nccc(C(=O)O)n1	COc1n[c]cc(C(=O)O)n1 + [H]	4.684
methoxy	COc1ccnc(OC)n1	COc1c[c]nc(OC)n1 + [H]	4.690
acetamido	COc1nccc(NC(C)=O)n1	COc1n[c]cc(NC(C)=O)n1 + [H]	4.681
benzyl	COc1nccc(Cc2ccccc2)n1	COc1n[c]cc(Cc2ccccc2)n1 + [H]	4.634
fluoro	COc1nccc(F)n1	COc1n[c]cc(F)n1 + [H]	4.689
acetoxy	COc1nccc(OC(C)=O)n1	COc1n[c]cc(OC(C)=O)n1 + [H]	4.680